# Enthalpies of homolysis, computed (isolated molecules, 298.15 K, machine-learned potential, ±3 kJ/mol)

## CC(C)CNC(=O)c1cccc(S)c1

bond	radicals formed	enthalpy of homolysis (kJ/mol)
C-H	CC(C)CNC(=O)c1cc[c]c(S)c1 + hydrogen atom ([H])	474
C-H	CC(C)CNC(=O)c1c[c]cc(S)c1 + hydrogen atom ([H])	472
C-H	CC(C)CNC(=O)c1[c]ccc(S)c1 + hydrogen atom ([H])	466
C-H	CC(C)CNC(=O)c1[c]c(S)ccc1 + hydrogen atom ([H])	466
N-H	CC(C)C[N]C(=O)c1cccc(S)c1 + hydrogen atom ([H])	443
C-H	[CH2]C(C)CNC(=O)c1cccc(S)c1 + hydrogen atom ([H])	426
C-C	CC(C)CN[C]=O + Sc1c[c]ccc1	423
C-H	C[C](C)CNC(=O)c1cccc(S)c1 + hydrogen atom ([H])	409
C-N	CC(C)C[NH] + O=[C]c1cccc(S)c1	405
C-N	[CH2]C(C)C + [NH]C(=O)c1cccc(S)c1	400
C-H	CC(C)[CH]NC(=O)c1cccc(S)c1 + hydrogen atom ([H])	391
C-C	methyl radical ([CH3]) + C[CH]CNC(=O)c1cccc(S)c1	373
C-S	CC(C)CNC(=O)c1c[c]ccc1 + sulfanyl radical ([SH])	368
C-C	isopropyl radical (C[CH]C) + [CH2]NC(=O)c1cccc(S)c1	343
S-H	CC(C)CNC(=O)c1cccc([S])c1 + hydrogen atom ([H])	337

## CC(C)c1cccc(C(=O)NCC#N)c1

bond	radicals formed	enthalpy of homolysis (kJ/mol)
C-H	CC(C)c1c[c]cc(C(=O)NCC#N)c1 + hydrogen atom ([H])	472
C-H	CC(C)c1[c]ccc(C(=O)NCC#N)c1 + hydrogen atom ([H])	470
C-H	CC(C)c1cc[c]c(C(=O)NCC#N)c1 + hydrogen atom ([H])	465
C-H	CC(C)c1[c]c(C(=O)NCC#N)ccc1 + hydrogen atom ([H])	461
C-C	[CH2]NC(=O)c1cccc(C(C)C)c1 + [C]#N	459
N-H	CC(C)c1cccc(C(=O)[N]CC#N)c1 + hydrogen atom ([H])	447
C-C	CC(C)c1c[c]ccc1 + N#CCN[C]=O	430
C-H	[CH2]C(C)c1cccc(C(=O)NCC#N)c1 + hydrogen atom ([H])	426
C-C	isopropyl radical (C[CH]C) + N#CCNC(=O)c1c[c]ccc1	425
C-N	CC(C)c1cccc([C]=O)c1 + N#CC[NH]	402
C-H	C[C](C)c1cccc(C(=O)NCC#N)c1 + hydrogen atom ([H])	363
C-H	CC(C)c1cccc(C(=O)N[CH]C#N)c1 + hydrogen atom ([H])	352
C-N	CC(C)c1cccc(C([NH])=O)c1 + [CH2]C#N	350
C-C	methyl radical ([CH3]) + C[CH]c1cccc(C(=O)NCC#N)c1	322

## CC(C)c1cccc(C(=O)NCC(=O)O)c1

bond	radicals formed	enthalpy of homolysis (kJ/mol)
C-H	CC(C)c1c[c]cc(C(=O)NCC(=O)O)c1 + hydrogen atom ([H])	471
C-H	CC(C)c1[c]ccc(C(=O)NCC(=O)O)c1 + hydrogen atom ([H])	469
O-H	CC(C)c1cccc(C(=O)NCC([O])=O)c1 + hydrogen atom ([H])	466
C-H	CC(C)c1cc[c]c(C(=O)NCC(=O)O)c1 + hydrogen atom ([H])	466
C-O	CC(C)c1cccc(C(=O)NC[C]=O)c1 + hydroxyl radical ([OH])	462
C-H	CC(C)c1[c]c(C(=O)NCC(=O)O)ccc1 + hydrogen atom ([H])	462
N-H	CC(C)c1cccc(C(=O)[N]CC(=O)O)c1 + hydrogen atom ([H])	453
C-C	CC(C)c1c[c]ccc1 + O=[C]NCC(=O)O	428
C-H	[CH2]C(C)c1cccc(C(=O)NCC(=O)O)c1 + hydrogen atom ([H])	425
C-C	isopropyl radical (C[CH]C) + O=C(O)CNC(=O)c1c[c]ccc1	423
C-N	CC(C)c1cccc([C]=O)c1 + [NH]CC(=O)O	404
C-N	CC(C)c1cccc(C([NH])=O)c1 + [CH2]C(=O)O	379
C-H	C[C](C)c1cccc(C(=O)NCC(=O)O)c1 + hydrogen atom ([H])	363
C-C	[CH2]NC(=O)c1cccc(C(C)C)c1 + O=[C]O	359
C-H	CC(C)c1cccc(C(=O)N[CH]C(=O)O)c1 + hydrogen atom ([H])	348
C-C	methyl radical ([CH3]) + C[CH]c1cccc(C(=O)NCC(=O)O)c1	321

## CC(C)c1cccc(C(=O)NCC(F)(F)F)c1

bond	radicals formed	enthalpy of homolysis (kJ/mol)
C-F	CC(C)c1cccc(C(=O)NC[C](F)F)c1 + fluorine atom ([F])	535
C-H	CC(C)c1c[c]cc(C(=O)NCC(F)(F)F)c1 + hydrogen atom ([H])	472
C-H	CC(C)c1[c]ccc(C(=O)NCC(F)(F)F)c1 + hydrogen atom ([H])	472
C-H	CC(C)c1cc[c]c(C(=O)NCC(F)(F)F)c1 + hydrogen atom ([H])	464
C-H	CC(C)c1[c]c(C(=O)NCC(F)(F)F)ccc1 + hydrogen atom ([H])	461
N-H	CC(C)c1cccc(C(=O)[N]CC(F)(F)F)c1 + hydrogen atom ([H])	449
C-C	CC(C)c1c[c]ccc1 + O=[C]NCC(F)(F)F	429
C-H	[CH2]C(C)c1cccc(C(=O)NCC(F)(F)F)c1 + hydrogen atom ([H])	426
C-C	isopropyl radical (C[CH]C) + O=C(NCC(F)(F)F)c1c[c]ccc1	425
C-N	CC(C)c1cccc([C]=O)c1 + [NH]CC(F)(F)F	405
C-N	CC(C)c1cccc(C([NH])=O)c1 + [CH2]C(F)(F)F	399
C-H	CC(C)c1cccc(C(=O)N[CH]C(F)(F)F)c1 + hydrogen atom ([H])	394
C-C	[CH2]NC(=O)c1cccc(C(C)C)c1 + F[C](F)F	386
C-H	C[C](C)c1cccc(C(=O)NCC(F)(F)F)c1 + hydrogen atom ([H])	364
C-C	methyl radical ([CH3]) + C[CH]c1cccc(C(=O)NCC(F)(F)F)c1	321

## CC(C)c1cccc(C(=O)NCC(N)=O)c1

bond	radicals formed	enthalpy of homolysis (kJ/mol)
N-H	CC(C)c1cccc(C(=O)NCC([NH])=O)c1 + hydrogen atom ([H])	476
C-H	CC(C)c1c[c]cc(C(=O)NCC(N)=O)c1 + hydrogen atom ([H])	472
C-H	CC(C)c1[c]ccc(C(=O)NCC(N)=O)c1 + hydrogen atom ([H])	470
C-H	CC(C)c1cc[c]c(C(=O)NCC(N)=O)c1 + hydrogen atom ([H])	465
C-H	CC(C)c1[c]c(C(=O)NCC(N)=O)ccc1 + hydrogen atom ([H])	461
N-H	CC(C)c1cccc(C(=O)[N]CC(N)=O)c1 + hydrogen atom ([H])	448
C-C	CC(C)c1c[c]ccc1 + NC(=O)CN[C]=O	430
C-H	[CH2]C(C)c1cccc(C(=O)NCC(N)=O)c1 + hydrogen atom ([H])	426
C-N	CC(C)c1cccc(C(=O)NC[C]=O)c1 + amino radical ([NH2])	425
C-C	isopropyl radical (C[CH]C) + NC(=O)CNC(=O)c1c[c]ccc1	425
C-N	CC(C)c1cccc([C]=O)c1 + [NH]CC(N)=O	401
C-N	CC(C)c1cccc(C([NH])=O)c1 + [CH2]C(N)=O	389
C-H	C[C](C)c1cccc(C(=O)NCC(N)=O)c1 + hydrogen atom ([H])	363
C-H	CC(C)c1cccc(C(=O)N[CH]C(N)=O)c1 + hydrogen atom ([H])	354
C-C	[CH2]NC(=O)c1cccc(C(C)C)c1 + N[C]=O	344
C-C	methyl radical ([CH3]) + C[CH]c1cccc(C(=O)NCC(N)=O)c1	321

## CC(C)c1cccc(C(=O)NCC=O)c1

bond	radicals formed	enthalpy of homolysis (kJ/mol)
C-H	CC(C)c1c[c]cc(C(=O)NCC=O)c1 + hydrogen atom ([H])	472
C-H	CC(C)c1[c]ccc(C(=O)NCC=O)c1 + hydrogen atom ([H])	470
C-H	CC(C)c1cc[c]c(C(=O)NCC=O)c1 + hydrogen atom ([H])	466
C-H	CC(C)c1[c]c(C(=O)NCC=O)ccc1 + hydrogen atom ([H])	462
N-H	CC(C)c1cccc(C(=O)[N]CC=O)c1 + hydrogen atom ([H])	455
C-C	CC(C)c1c[c]ccc1 + O=[C]NCC=O	428
C-H	[CH2]C(C)c1cccc(C(=O)NCC=O)c1 + hydrogen atom ([H])	425
C-C	isopropyl radical (C[CH]C) + O=CCNC(=O)c1c[c]ccc1	423
C-N	CC(C)c1cccc([C]=O)c1 + [NH]CC=O	407
C-H	CC(C)c1cccc(C(=O)NC[C]=O)c1 + hydrogen atom ([H])	382
C-N	CC(C)c1cccc(C([NH])=O)c1 + [CH2]C=O	370
C-H	C[C](C)c1cccc(C(=O)NCC=O)c1 + hydrogen atom ([H])	364
C-H	CC(C)c1cccc(C(=O)N[CH]C=O)c1 + hydrogen atom ([H])	332
C-C	[CH2]NC(=O)c1cccc(C(C)C)c1 + formyl radical ([CH]=O)	325
C-C	methyl radical ([CH3]) + C[CH]c1cccc(C(=O)NCC=O)c1	322

## CC(C)c1cccc(C(=O)NCCN)c1

bond	radicals formed	enthalpy of homolysis (kJ/mol)
C-H	CC(C)c1c[c]cc(C(=O)NCCN)c1 + hydrogen atom ([H])	471
C-H	CC(C)c1[c]ccc(C(=O)NCCN)c1 + hydrogen atom ([H])	469
C-H	CC(C)c1cc[c]c(C(=O)NCCN)c1 + hydrogen atom ([H])	466
C-H	CC(C)c1[c]c(C(=O)NCCN)ccc1 + hydrogen atom ([H])	462
N-H	CC(C)c1cccc(C(=O)[N]CCN)c1 + hydrogen atom ([H])	449
C-H	[CH2]C(C)c1cccc(C(=O)NCCN)c1 + hydrogen atom ([H])	425
C-C	CC(C)c1c[c]ccc1 + NCCN[C]=O	423
C-C	isopropyl radical (C[CH]C) + NCCNC(=O)c1c[c]ccc1	422
N-H	CC(C)c1cccc(C(=O)NCC[NH])c1 + hydrogen atom ([H])	418
C-N	CC(C)c1cccc([C]=O)c1 + [NH]CCN	405
C-N	CC(C)c1cccc(C([NH])=O)c1 + [CH2]CN	404
C-H	CC(C)c1cccc(C(=O)N[CH]CN)c1 + hydrogen atom ([H])	384
C-H	CC(C)c1cccc(C(=O)NC[CH]N)c1 + hydrogen atom ([H])	383
C-N	[CH2]CNC(=O)c1cccc(C(C)C)c1 + amino radical ([NH2])	368
C-H	C[C](C)c1cccc(C(=O)NCCN)c1 + hydrogen atom ([H])	363
C-C	methyl radical ([CH3]) + C[CH]c1cccc(C(=O)NCCN)c1	326
C-C	[CH2]NC(=O)c1cccc(C(C)C)c1 + [CH2]N	324

## CC(C)c1cccc(C(=O)NCCO)c1

bond	radicals formed	enthalpy of homolysis (kJ/mol)
C-H	CC(C)c1c[c]cc(C(=O)NCCO)c1 + hydrogen atom ([H])	472
C-H	CC(C)c1[c]ccc(C(=O)NCCO)c1 + hydrogen atom ([H])	470
C-H	CC(C)c1cc[c]c(C(=O)NCCO)c1 + hydrogen atom ([H])	464
C-H	CC(C)c1[c]c(C(=O)NCCO)ccc1 + hydrogen atom ([H])	461
O-H	CC(C)c1cccc(C(=O)NCC[O])c1 + hydrogen atom ([H])	443
N-H	CC(C)c1cccc(C(=O)[N]CCO)c1 + hydrogen atom ([H])	442
C-C	CC(C)c1c[c]ccc1 + O=[C]NCCO	428
C-H	[CH2]C(C)c1cccc(C(=O)NCCO)c1 + hydrogen atom ([H])	426
C-C	isopropyl radical (C[CH]C) + O=C(NCCO)c1c[c]ccc1	425
C-O	[CH2]CNC(=O)c1cccc(C(C)C)c1 + hydroxyl radical ([OH])	405
C-N	CC(C)c1cccc(C([NH])=O)c1 + [CH2]CO	405
C-N	CC(C)c1cccc([C]=O)c1 + [NH]CCO	404
C-H	CC(C)c1cccc(C(=O)N[CH]CO)c1 + hydrogen atom ([H])	391
C-H	CC(C)c1cccc(C(=O)NC[CH]O)c1 + hydrogen atom ([H])	387
C-H	C[C](C)c1cccc(C(=O)NCCO)c1 + hydrogen atom ([H])	364
C-C	[CH2]NC(=O)c1cccc(C(C)C)c1 + [CH2]O	343
C-C	methyl radical ([CH3]) + C[CH]c1cccc(C(=O)NCCO)c1	321